Conformers, computed (gas phase, atoms numbered as in the SMILES, hydrogens last, ±0.4 kJ/mol)

C=C[C@H](S)S/C=C/c1ccc([N+](=O)[O-])cc1

conformer: shape | energy above the lowest (kJ/mol)
- 1: C1-C2-C3-S4 -123°; C2-C3-S4-H21 -59°; C2-C3-S5-C6 -59°; C3-S5-C6-C7 -154°; C6-C7-C8-C9 5° | 0.0
- 2: C1-C2-C3-S4 10°; C2-C3-S4-H21 -175°; C2-C3-S5-C6 61°; C3-S5-C6-C7 -159°; C6-C7-C8-C9 -170° | 0.6
- 3: C1-C2-C3-S4 -122°; C2-C3-S4-H21 -175°; C2-C3-S5-C6 -66°; C3-S5-C6-C7 174°; C6-C7-C8-C9 -9° | 2.0
- 4: C1-C2-C3-S4 10°; C2-C3-S4-H21 50°; C2-C3-S5-C6 58°; C3-S5-C6-C7 -158°; C6-C7-C8-C9 -166° | 2.2
- 5: C1-C2-C3-S4 3°; C2-C3-S4-H21 -68°; C2-C3-S5-C6 -169°; C3-S5-C6-C7 150°; C6-C7-C8-C9 169° | 2.7

NC(=O)[C@H]1CCC[C@H](Cl)C1

- 1: H11-N1-C2-O3 -176°; N1-C2-C4-C5 113°; C2 on C4 equatorial; Cl9 on C8 axial | 0.0
- 2: H11-N1-C2-O3 -8°; N1-C2-C4-C5 65°; C2 on C4 axial; Cl9 on C8 equatorial | 4.7
- 3: H11-N1-C2-O3 8°; N1-C2-C4-C5 -173°; C2 on C4 axial; Cl9 on C8 equatorial | 6.0
- 4: H11-N1-C2-O3 -9°; N1-C2-C4-C5 -63°; C2 on C4 equatorial; Cl9 on C8 axial | 11.5

NC(=O)[C@H]1CCC[C@@H](Cl)C1

- 1: H11-N1-C2-O3 -1°; N1-C2-C4-C5 125°; C2 on C4 equatorial; Cl9 on C8 equatorial | 0.0
- 2: H11-N1-C2-O3 3°; N1-C2-C4-C5 -63°; C2 on C4 equatorial; Cl9 on C8 equatorial | 5.6
- 3: H11-N1-C2-O3 179°; N1-C2-C4-C5 135° | 25.7
- 4: H11-N1-C2-O3 -7°; N1-C2-C4-C5 163° | 26.1

C=C(/C(F)=C/c1cnncc1/C=N\c1nnc[nH]1)[N+](=O)[O-]

- 1: C1-C2-C3-F4 -5°; C3-C5-C6-C7 32°; C10-C11-C12-N13 -136°; C12-N13-C14-N15 38°; C1-C2-N19-O20 38° | 0.0
- 2: C1-C2-C3-F4 123°; C3-C5-C6-C7 -130°; C10-C11-C12-N13 -131°; C12-N13-C14-N15 33°; C1-C2-N19-O20 165° | 4.2
- 3: C1-C2-C3-F4 -129°; C3-C5-C6-C7 -138°; C10-C11-C12-N13 -117°; C12-N13-C14-N15 -19°; C1-C2-N19-O20 18° | 9.3

C=C(/C(F)=C\c1cnncc1/C=N\c1nnc[nH]1)[N+](=O)[O-]

- 1: C1-C2-C3-F4 -119°; C3-C5-C6-C7 -135°; C10-C11-C12-N13 57°; C12-N13-C14-N15 8°; C1-C2-N19-O20 -175° | 0.0
- 2: C1-C2-C3-F4 -116°; C3-C5-C6-C7 40°; C10-C11-C12-N13 -136°; C12-N13-C14-N15 33°; C1-C2-N19-O20 -164° | 0.7
- 3: C1-C2-C3-F4 -124°; C3-C5-C6-C7 -128°; C10-C11-C12-N13 -138°; C12-N13-C14-N15 39°; C1-C2-N19-O20 -173° | 3.7

CC(=O)N[C@H](CO)Cc1ccc(N)cc1

- 1: C1-C2-N4-C5 -171°; C2-N4-C5-C6 -60°; N4-C5-C6-O7 88°; C5-C6-O7-H23 -54°; N4-C5-C8-C9 -51°; hydrogen bond O7-H···O3 1.83 Å | 0.0
- 2: C1-C2-N4-C5 -175°; C2-N4-C5-C6 -156°; N4-C5-C6-O7 -58°; C5-C6-O7-H23 179°; N4-C5-C8-C9 -171° | 4.3
- 3: C1-C2-N4-C5 178°; C2-N4-C5-C6 -86°; N4-C5-C6-O7 179°; C5-C6-O7-H23 -74°; N4-C5-C8-C9 57° | 5.9
- 4: C1-C2-N4-C5 -178°; C2-N4-C5-C6 -84°; N4-C5-C6-O7 53°; C5-C6-O7-H23 21°; N4-C5-C8-C9 -174°; hydrogen bond O7-H···O3 2.00 Å | 7.9
- 5: C1-C2-N4-C5 -177°; C2-N4-C5-C6 -79°; N4-C5-C6-O7 -64°; C5-C6-O7-H23 71°; N4-C5-C8-C9 -178° | 9.5